**Calculated geometry (isolated molecules, Å, at the energy minimum)**

**FC(F)(F)c1cccnc1C1CC1, C9H8F3N**

21
FC(F)(F)c1cccnc1C1CC1
C 1.711 1.679 -0.350
C 1.776 -0.413 -1.472
H -1.686 -1.057 0.651
H -1.854 2.014 0.709
C 0.603 -0.748 -0.811
F -1.261 -1.987 -1.559
C -0.022 -2.091 -1.057
H -3.224 0.839 1.037
H -1.877 -0.138 2.937
C -1.373 0.477 2.208
C 0.022 0.176 0.074
F -0.118 -2.816 0.066
C -2.167 1.053 1.087
C -1.227 -0.098 0.818
C 2.348 0.828 -1.241
H 2.121 2.658 -0.137
H 3.260 1.127 -1.734
H 2.230 -1.115 -2.155
N 0.585 1.371 0.290
H -0.538 1.060 2.566
F 0.687 -2.817 -1.927

Rotational constants (GHz): 1.044, 0.781, 0.503

**Fc1cccnc1C1CC1, C8H8FN**

18
Fc1cccnc1C1CC1
H 2.669 2.588 0.908
C -1.020 -0.902 -0.628
C 0.563 0.969 -1.145
H -1.275 -3.105 -0.550
C 1.920 1.896 0.555
H -3.090 -1.429 -0.022
C 1.328 0.989 1.424
F 0.155 0.928 -2.426
N 0.400 0.107 1.051
C 0.006 0.082 -0.226
H -1.297 -0.878 -1.670
C -1.027 -2.248 0.056
H -2.038 -0.756 1.321
H 1.936 2.560 -1.512
C -2.099 -1.257 0.367
C 1.522 1.886 -0.777
H 1.611 0.965 2.468
H -0.267 -2.396 0.807

Rotational constants (GHz): 2.315, 1.154, 0.819

**Fc1ncccc1-c1ccccc1, C11H8FN**

21
Fc1ncccc1-c1ccccc1
N -2.455 1.552 -1.482
H -1.434 -0.721 1.717
H 0.704 -0.558 -2.124
H 3.494 -0.498 1.451
C -0.357 -0.672 1.656
H 2.405 -1.454 3.459
C -0.942 0.508 -3.011
H -0.670 0.287 -4.032
C -0.548 0.330 -0.636
C 1.643 -0.086 0.456
C 0.417 -1.146 2.706
C -0.177 0.044 -1.947
C 1.805 -1.089 2.638
H -0.064 -1.561 3.580
H -2.702 1.637 -3.522
F -2.122 1.427 0.719
C 0.249 -0.140 0.515
H 2.123 0.346 -0.413
C -1.712 1.097 -0.509
C -2.072 1.255 -2.731
C 2.417 -0.556 1.509

Rotational constants (GHz): 1.952, 0.537, 0.443